Bond strengths, computed (gas phase, 298.15 K, ±1.8 kJ/mol)

COCC1CCO1:

bond,radicals formed,bond dissociation enthalpy (kJ/mol)
C-O,[CH3] + [O]CC1CCO1,350
C-O,C[O] + [CH2]C1CCO1,357
C-C,[CH2]OC + [CH]1CCO1,354
C-H,[CH2]OCC1CCO1 + [H],402
C-H,CO[CH]C1CCO1 + [H],393
C-H,COC[C]1CCO1 + [H],394
C-H,COCC1[CH]CO1 + [H],429
C-H,COCC1C[CH]O1 + [H],401

Fc1cocc1Cl:

bond,radicals formed,bond dissociation enthalpy (kJ/mol)
C-F,[F] + Clc1[c]coc1,531
C-Cl,Fc1[c]coc1 + [Cl],420
C-H,Fc1[c]occ1Cl + [H],510
C-H,Fc1co[c]c1Cl + [H],508